**Deprotonation enthalpies, calculated (isolated molecules, 298.15 K, ±0.03 eV)**

**CN(C)c1cccc(NC(=O)CBr)c1**

ion formed                    atom  deprotonation enthalpy (eV)
CN(C)c1cccc([N-]C(=O)CBr)c1   N     14.907
CN(C)c1cccc(NC(=O)[CH-]Br)c1  C     15.567

**CN(C)c1cccc(NC(=O)CC#N)c1**

ion formed                     atom  deprotonation enthalpy (eV)
CN(C)c1cccc(NC(=O)[CH-]C#N)c1  C     14.665
CN(C)c1cccc([N-]C(=O)CC#N)c1   N     14.712

**CN(C)c1cccc(NC(=O)CC(=O)O)c1**

ion formed                        atom  deprotonation enthalpy (eV)
CN(C)c1cccc(NC(=O)CC(=O)[O-])c1   O     14.160
CN(C)c1cccc([N-]C(=O)CC(=O)O)c1   N     14.376
CN(C)c1cccc(NC(=O)[CH-]C(=O)O)c1  C     14.545

**CN(C)c1cccc(NC(=O)CC(F)(F)F)c1**

ion formed                          atom  deprotonation enthalpy (eV)
CN(C)c1cccc([N-]C(=O)CC(F)(F)F)c1   N     14.798
CN(C)c1cccc(NC(=O)[CH-]C(F)(F)F)c1  C     15.202

**CN(C)c1cccc(NC(=O)CC=O)c1**

ion formed                     atom  deprotonation enthalpy (eV)
CN(C)c1cccc(NC(=O)[CH-]C=O)c1  C     14.345
CN(C)c1cccc([N-]C(=O)CC=O)c1   N     14.870

**CN(C)c1cccc(NC(=O)CCN)c1**

ion formed                    atom  deprotonation enthalpy (eV)
CN(C)c1cccc([N-]C(=O)CCN)c1   N     15.127
CN(C)c1cccc(NC(=O)[CH-]CN)c1  C     15.846

**CN(C)c1cccc(NC(=O)CF)c1**

ion formed                   atom  deprotonation enthalpy (eV)
CN(C)c1cccc([N-]C(=O)CF)c1   N     15.098
CN(C)c1cccc(NC(=O)[CH-]F)c1  C     15.979

**CN(C)c1cccc(NC(=O)CN)c1**

ion formed                   atom  deprotonation enthalpy (eV)
CN(C)c1cccc([N-]C(=O)CN)c1   N     15.119
CN(C)c1cccc(NC(=O)[CH-]N)c1  C     16.013

**CN(C)c1cccc(NC(=O)CO)c1**

ion formed                   atom  deprotonation enthalpy (eV)
CN(C)c1cccc([N-]C(=O)CO)c1   N     14.808
CN(C)c1cccc(NC(=O)C[O-])c1   O     15.284
CN(C)c1cccc(NC(=O)[CH-]O)c1  C     15.887

**CN(C)c1cccc(NC(=O)C[N+](=O)[O-])c1**

ion formed                              atom  deprotonation enthalpy (eV)
CN(C)c1cccc(NC(=O)[CH-][N+](=O)[O-])c1  C     14.162
CN(C)c1cccc([N-]C(=O)C[N+](=O)[O-])c1   N     14.615

**COC(=O)CC(=O)Nc1cccc(Br)c1**

ion formed                      atom  deprotonation enthalpy (eV)
COC(=O)[CH-]C(=O)Nc1cccc(Br)c1  C     14.460
COC(=O)CC(=O)[N-]c1cccc(Br)c1   N     14.736

**COC(=O)CC(=O)Nc1cccc(C(=O)O)c1**

ion formed                          atom  deprotonation enthalpy (eV)
COC(=O)[CH-]C(=O)Nc1cccc(C(=O)O)c1  C     14.464
COC(=O)CC(=O)Nc1cccc(C(=O)[O-])c1   O     14.673
COC(=O)CC(=O)[N-]c1cccc(C(=O)O)c1   N     14.714